## Calculated bonds broken and formed (isolated molecules, 298.15 K, bond dissociation enthalpies in kJ/mol, machine-learned potential, ±2 kJ/mol)

CSC1CN(SC)CCO1 + chloromethane, CCl -> dimethyl sulfide, CSC + CSN1CCOC(Cl)C1
Broken: S-C in CSC1CN(SC)CCO1 297.4, C-Cl in chloromethane, CCl 349.7
Formed: S-C in dimethyl sulfide, CSC 304.5, C-Cl in CSN1CCOC(Cl)C1 350.9
ΔH = 647.1 - 655.4 = -8.3 kJ/mol

CN(C)c1nccc(OC(F)(F)F)n1 + hydrogen, [H][H] -> fluoroform, FC(F)F + CN(C)c1nccc(O)n1
Broken: C-O in CN(C)c1nccc(OC(F)(F)F)n1 373.2, H-H in hydrogen, [H][H] 435.4
Formed: C-H in fluoroform, FC(F)F 446.1, O-H in CN(C)c1nccc(O)n1 415.8
ΔH = 808.6 - 861.9 = -53.3 kJ/mol